Computed forces (±0.009 eV/Å), one bond to hydrogen stretched or pressed. Atoms in the order of the SMILES, hydrogens last

molecule	bond	relaxed length (Å)	length (Å)	force on H, away from its neighbour (eV/Å)	energy above the relaxed shape (eV)
CP(C)c1ccc(-c2ccccc2)o1	C13–H27	1.082	0.951	6.709	0.384
C=C(C)/C=C(/C)c1cccs1	C10–H23	1.075	0.990	4.032	0.160
CC(=O)OCN(C=O)CCc1ccccc1	C14–H29	1.081	1.296	-4.176	0.549